Reaction enthalpies from bond strengths (calculated, isolated molecules, 298.15 K, bond dissociation enthalpies in kcal/mol, ±0.5 kcal/mol):

N#CC1CCOCC1 + chlorine, ClCl → N#CC1CCOCC1Cl + hydrogen chloride, Cl; broken C-H in N#CC1CCOCC1 101.9, Cl-Cl in chlorine, ClCl 57.8; formed C-Cl in N#CC1CCOCC1Cl 85.6, H-Cl in hydrogen chloride, Cl 103.0; ΔH 159.7 - 188.6 = -28.9 kcal/mol